**Geometry of C=C[C@@H]1CN[C@@H]2[C@H](CS[C@]34CCCC[C@@H]3CCCC4)C[C@H]2C1, C20H33NS, calculated (isolated molecules, Å, at the energy minimum)**

Rotational constants (GHz): 0.464, 0.153, 0.135

55
C=C[C@@H]1CN[C@@H]2[C@H](CS[C@]34CCCC[C@@H]3CCCC4)C[C@H]2C1
C -0.153 -3.718 -4.120
C -0.025 -2.514 -3.562
C 0.662 -1.352 -4.216
C 1.867 -0.868 -3.358
N 1.567 -0.111 -2.134
C 0.621 0.905 -2.524
C -0.224 1.868 -1.657
C -0.828 1.285 -0.390
S 0.479 0.948 0.814
C -0.497 0.584 2.335
C -1.132 1.875 2.905
C -0.307 2.529 4.019
C 1.184 2.444 3.723
C 1.641 0.978 3.672
C 0.500 0.003 3.355
C 1.037 -1.367 2.947
C -0.080 -2.361 2.649
C -1.047 -1.806 1.608
C -1.589 -0.456 2.057
C -1.242 1.829 -2.852
C -0.655 0.443 -3.212
C -0.336 -0.205 -4.537
H 0.238 -3.921 -5.109
H -0.650 -4.529 -3.607
H -0.430 -2.361 -2.566
H 1.083 -1.715 -5.158
H 2.477 -1.732 -3.093
H 2.482 -0.217 -3.985
H 1.174 -0.712 -1.418
H 1.146 1.548 -3.242
H 0.237 2.829 -1.433
H -1.538 1.999 0.032
H -1.370 0.364 -0.606
H -2.127 1.634 3.290
H -1.278 2.592 2.095
H -0.513 2.033 4.971
H -0.619 3.567 4.139
H 1.379 2.922 2.763
H 1.754 2.990 4.475
H 2.077 0.682 4.629
H 2.429 0.861 2.924
H -0.093 -0.138 4.268
H 1.678 -1.746 3.747
H 1.668 -1.252 2.062
H 0.340 -3.309 2.312
H -0.634 -2.569 3.570
H -1.874 -2.500 1.450
H -0.528 -1.695 0.651
H -2.312 -0.060 1.342
H -2.134 -0.594 2.997
H -2.300 1.885 -2.601
H -1.000 2.589 -3.594
H -1.149 -0.288 -2.569
H 0.149 0.520 -5.197
H -1.205 -0.608 -5.061